# Reaction enthalpies from bond strengths (computed, isolated molecules, 298.15 K, bond dissociation enthalpies in kJ/mol, ±2 kJ/mol)

CC(CCS)S(C)(=O)=O + N -> NS + CCC(C)S(C)(=O)=O: ΔH 59.9 kJ/mol
  broken: S-C in CC(CCS)S(C)(=O)=O 314.5, N-H in N 448.6
  formed: S-N in NS 278.6, C-H in CCC(C)S(C)(=O)=O 424.6

CC(CN)CCBr + [H][H] -> C + NCCCCBr: ΔH -48.3 kJ/mol
  broken: C-C in CC(CN)CCBr 369.8, H-H in [H][H] 435.4
  formed: C-H in C 438.0, C-H in NCCCCBr 415.5

CC(CN)CCC(N)=O + ClCl -> CC(CCl)CCC(N)=O + NCl: ΔH -10.8 kJ/mol
  broken: C-N in CC(CN)CCC(N)=O 360.5, Cl-Cl in ClCl 242.0
  formed: C-Cl in CC(CCl)CCC(N)=O 356.9, N-Cl in NCl 256.4

CC(CN)CCN(C)C + C -> CCCN(C)C + CCCN: ΔH 18.9 kJ/mol
  broken: C-C in CC(CN)CCN(C)C 368.2, C-H in C 438.0
  formed: C-C in CCCN(C)C 372.6, C-H in CCCN 414.7